Calculated positions (Å) and forces (meV/Å, ±9), a distorted molecule. Atoms in the order of the SMILES, hydrogens last

C#CC/C(=C/C=C)C(N)=O:

Energy above the relaxed shape: 370 meV

{"atoms": ["C", "C", "C", "C", "C", "C", "C", "C", "N", "O", "H", "H", "H", "H", "H", "H", "H", "H", "H"],
 "positions": [[3.503, 0.353, 0.377], [2.602, -0.325, 0.594], [1.382, -1.131, 0.851], [0.126, -0.603, 0.297], [0.042, 0.542, -0.44], [-1.12, 1.084, -1.138], [-1.059, 2.273, -1.752], [-1.042, -1.52, 0.528], [-2.23, -0.933, 0.894], [-0.936, -2.729, 0.54], [4.389, 0.984, 0.195], [1.516, -2.142, 0.454], [1.292, -1.296, 1.954], [0.951, 1.068, -0.574], [-2.026, 0.487, -1.159], [-0.192, 2.886, -1.747], [-1.938, 2.64, -2.258], [-2.251, 0.054, 1.129], [-2.931, -1.529, 1.207]],
 "forces": [[6657.0, 4826.0, -1462.0], [-6240.0, -4255.0, 1306.0], [1529.0, -479.0, 976.0], [-1224.0, 1109.0, -1158.0], [-654.0, -1271.0, 517.0], [422.0, -237.0, 279.0], [-984.0, -454.0, -32.0], [-479.0, 331.0, 1070.0], [1646.0, 1632.0, -803.0], [314.0, -309.0, -398.0], [-1215.0, -872.0, 224.0], [62.0, 67.0, -17.0], [-19.0, 212.0, -709.0], [761.0, 589.0, -78.0], [69.0, 174.0, -71.0], [613.0, 304.0, 36.0], [18.0, 146.0, -115.0], [-83.0, -574.0, -108.0], [-1192.0, -938.0, 542.0]]}